Geometry (computed, gas phase, Å, at the energy minimum)

24
C9H14O
H 1.053 -2.618 -0.107
H -0.145 -2.000 -2.438
O -0.178 0.548 1.813
H -1.670 0.708 0.412
C 0.864 -1.551 -0.111
C -1.181 -1.893 -2.144
H 2.264 1.205 -1.213
C -0.372 1.854 2.304
C 0.223 1.165 -0.519
C 1.691 0.783 -0.386
H -1.938 -2.128 -2.878
H -2.564 -1.384 -0.666
C 1.867 -0.705 -0.351
H -0.154 1.829 3.368
H 2.109 1.212 0.529
H -0.136 0.919 -1.520
H -1.408 2.179 2.159
C -0.546 -1.118 0.174
C -0.624 0.381 0.476
H -0.880 -1.620 1.088
H 2.864 -1.098 -0.511
C -1.513 -1.484 -0.921
H 0.086 2.238 -0.385
H 0.291 2.578 1.825

Structure: C=C[C@H]1C=CCC[C@@H]1OC

23
C10H10Cl2O
H -2.292 0.056 0.058
O -0.517 0.559 -2.545
C 0.057 -2.128 -2.604
C -0.410 0.873 0.666
C 1.613 1.265 2.535
H 0.713 2.212 -0.579
C -0.449 0.228 1.900
C 0.667 1.714 0.380
H -1.753 -1.989 -1.448
H 2.509 2.570 1.092
H -1.890 1.605 -0.712
C -1.487 0.654 -0.369
H 0.523 -0.076 3.799
H 1.075 -1.753 -2.598
Cl 0.148 -3.906 -2.462
C 1.678 1.916 1.309
H -1.277 -0.428 2.136
Cl 2.868 1.516 3.698
C -0.891 -0.055 -1.570
H -0.297 -1.799 -0.500
C 0.556 0.421 2.841
H -0.394 -1.902 -3.563
C -0.751 -1.555 -1.463

Structure: O=C(CCCl)Cc1ccc(Cl)cc1

14
C5H8O
C -0.679 -0.344 -0.635
H 1.180 1.032 3.112
C 0.778 1.263 2.137
H 1.434 -0.516 1.251
H -0.065 1.680 -0.296
H -2.175 -2.127 -1.449
C 0.915 0.426 1.110
O -1.414 -2.155 -2.036
H -1.573 -0.392 -0.021
C 0.360 0.674 -0.262
C -0.529 -1.194 -1.650
H 0.256 2.204 2.023
H 1.166 0.640 -0.999
H 0.346 -1.191 -2.285

Structure: C=CC/C=C/O

14
C5H8O
C 0.239 -0.108 1.045
H 2.260 -1.054 -1.658
O 0.258 -0.862 -1.862
C 1.436 -0.455 0.196
H -0.356 -1.002 1.255
C -0.648 0.933 0.424
C -1.942 0.756 0.153
C 1.376 -0.790 -1.096
H 0.592 0.264 2.008
H -2.441 -0.176 0.389
H 2.415 -0.454 0.652
H -2.536 1.538 -0.298
H -0.479 -0.466 -1.381
H -0.174 1.875 0.171

Structure: C=CC/C=C\O

8
CH5BO
O 0.165 1.399 -0.468
B 0.269 -1.082 -0.375
H 0.834 -1.102 -1.419
C -0.171 0.246 0.292
H 0.021 -2.096 0.199
H -1.255 0.183 0.474
H 0.281 0.277 1.295
H -0.143 2.175 0.002

Structure: BCO

19
C9H5FN2O2
C 0.380 -0.864 0.130
C -1.701 -0.179 1.156
H -0.402 2.347 -0.748
C 1.404 -1.818 -0.109
C -1.550 1.069 0.528
H 1.345 -2.794 0.353
F 3.471 0.116 -2.274
H -2.562 -0.357 1.778
O -3.524 1.789 1.471
C -0.489 1.379 -0.280
O -2.440 3.174 0.205
N -2.584 2.092 0.751
C 2.450 -1.488 -0.919
C 0.503 0.400 -0.493
H -0.824 -2.102 1.424
C 2.446 -0.190 -1.481
H 3.260 -2.165 -1.140
C -0.737 -1.132 0.953
N 1.555 0.722 -1.306

Structure: O=[N+]([O-])c1ccc2ccc(F)nc2c1